**Molecules in contact (computed, gas phase, best geometry found, against the relaxed molecules far apart, ±0.1 kcal/mol)**

pair: energy gained on contact (kcal/mol) | closest contact
O=CCCCS with hydrogen cyanide, C#N: 4.5 | O···H 2.02 Å